**Calculated interaction energies (isolated molecules, molecules kept rigid in the shapes that they have in contact, zero with the same shapes far apart, ±0.4 kJ/mol)**

C[N+](=O)[O-] and c1ccncc1, N···N

| distance (Å) | energy (kJ/mol) |
| --- | --- |
| 2.72 | -13 |
| 2.92 | -22 |
| 3.12 | -24 |
| 3.32 | -23 |
| 3.52 | -20 |
| 3.82 | -16 |
| 4.12 | -12 |
| 4.62 | -8 |
| 5.12 | -5 |
| 6.12 | -3 |
| 7.12 | -1 |
| 9.12 | -1 |

CC[C@@H]1C=N1 and CC=O, C···O

| distance (Å) | energy (kJ/mol) |
| --- | --- |
| 2.82 | -9 |
| 3.02 | -18 |
| 3.22 | -20 |
| 3.42 | -19 |
| 3.62 | -16 |
| 3.92 | -13 |
| 4.22 | -10 |
| 4.72 | -6 |
| 5.22 | -4 |
| 6.22 | -2 |
| 7.22 | -1 |
| 9.22 | -1 |

[SiH3]CC1CC1 and CS, C···S

| distance (Å) | energy (kJ/mol) |
| --- | --- |
| 3.47 | -7 |
| 3.67 | -12 |
| 3.87 | -13 |
| 4.07 | -12 |
| 4.27 | -11 |
| 4.57 | -8 |
| 4.87 | -6 |
| 5.37 | -4 |
| 5.87 | -2 |
| 6.87 | -1 |
| 7.87 | 0 |
| 9.87 | 0 |